Geometry (computed, isolated molecules, Å, at the energy minimum):

24
C9H12N2S
C -2.5265 0.8850 1.3609
H -0.9771 -1.3668 -1.3683
H 2.4523 1.7243 -2.0401
C -3.1512 0.7692 0.1246
H 0.1787 -2.4123 1.3330
S 3.3424 -1.1432 -1.8025
C -2.5938 -0.0444 -0.8569
H 2.2077 2.5853 -0.4999
C -1.3522 0.1836 1.6140
C 2.5836 1.6754 -0.9600
C -1.4215 -0.7463 -0.6022
N 1.8618 0.5557 -0.3915
H 3.6456 1.5736 -0.7539
H 1.0130 -0.9226 1.7447
C -0.7971 -0.6432 0.6393
H -0.8627 0.2785 2.5755
H -2.9493 1.5217 2.1250
H -4.0626 1.3140 -0.0754
N 1.3124 -1.6611 -0.1956
H -3.0716 -0.1308 -1.8224
H 1.6090 -2.5989 -0.3980
H 0.9796 0.7511 0.0518
C 0.4584 -1.4313 0.9499
C 2.1211 -0.7166 -0.7522

Structure: CNC(=S)NCc1ccccc1

16
C4H5F5O2
O -1.0680 0.1691 -1.2831
C -0.4300 -0.5286 -0.2538
C 1.3479 1.3198 -0.0876
F 0.5765 2.0128 0.7611
O -0.4093 -1.9041 -0.4801
H -1.5334 0.8462 1.0600
F -0.6723 -0.6245 2.1002
F -2.4489 -0.9127 0.8696
C -1.2925 -0.2084 0.9750
H 1.3984 -0.5652 0.8654
F 2.6179 1.5254 0.2758
H -1.3189 -2.2190 -0.4436
C 1.0379 -0.1538 -0.0732
F 1.1956 1.8648 -1.2983
H -0.6030 -0.0065 -2.1056
H 1.6022 -0.6155 -0.8817

Structure: OC(O)(CC(F)(F)F)C(F)F

29
C10H17NS
C 1.5137 -0.9905 -1.2306
H 1.0314 -2.5297 1.8437
H 0.7572 1.7797 -0.1885
H 1.7380 -0.9430 1.5592
H 0.8991 -2.9450 -0.5835
S -1.6378 1.5682 -1.7540
H -0.0744 3.0338 1.4241
H -0.1892 0.4013 -3.2903
H -0.6574 -0.7023 2.0640
C -0.3484 0.0999 0.0787
C -1.7256 0.7520 -0.1124
C -1.8377 1.7562 1.0356
H 2.5475 -2.5421 -0.1366
H -0.5854 -1.1914 -1.5684
N 0.4952 1.1905 0.5922
H 0.7393 1.4626 -2.2320
H -1.0765 -1.8001 0.7544
H 1.8127 -1.3475 -2.2181
H -2.5398 0.0294 -0.1258
H 2.2255 -0.2177 -0.9308
C 0.1140 -0.3962 -1.2867
C 1.5387 -2.1355 -0.2176
C 1.0458 -1.6833 1.1556
C -0.0875 0.7517 -2.2657
H -0.2308 1.6622 2.5069
C -0.3698 1.9885 1.4765
H -2.4240 1.3279 1.8493
H -2.3292 2.6747 0.7226
C -0.3446 -1.0541 1.0782

Structure: C1CC[C@]23NCC[C@H]2SC[C@H]3C1

29
C10H17NS
H 1.7143 -0.5567 -1.6450
S -1.6980 -2.1069 1.0517
H 0.2445 0.4429 2.0865
C 1.6589 1.3214 0.6490
H 2.1587 1.8923 1.4334
C 2.5729 0.1496 0.2391
H 3.4503 0.5556 -0.2664
H -2.3674 1.5684 -1.8390
C -0.3303 0.0044 0.0478
H 2.5378 -1.8023 -0.7047
C -2.5999 0.6892 0.1782
H -1.9189 -0.9444 -0.8858
N -0.4870 0.8581 -1.1554
C 0.2370 0.9422 1.1161
C 0.5930 -1.2236 0.0901
H 0.8787 -1.2871 1.1445
H -3.6380 0.5307 -0.1033
C -1.8125 1.5159 -0.9046
H -1.6451 2.5347 -0.5615
C -0.2649 -2.4842 -0.0518
H -0.5865 0.2595 -1.9675
H 2.9354 -0.3525 1.1405
H -0.6451 -2.6690 -1.0583
H -0.3469 1.8578 1.2207
C 1.8934 -0.9245 -0.6327
H -2.5683 1.1774 1.1505
H 0.2435 -3.3755 0.3092
H 1.5426 1.9833 -0.2076
C -1.7523 -0.5570 0.1264

Structure: C1CC[C@]23NCC[C@@H]2SC[C@H]3C1